## Geometry of C1C[C@@H]2CSCN[C@@H]2CN1, C7H14N2S, computed (isolated molecules, Å, at the energy minimum)

Rotational constants (GHz): 2.264, 0.872, 0.726

24
C1C[C@@H]2CSCN[C@@H]2CN1 C7H14N2S
C 2.02 -1.05 -0.65
H -0.56 0.46 1.76
H -0.23 2.51 0.45
H 1.80 1.42 0.25
C -1.99 1.69 -0.15
H -2.28 2.64 -0.59
H 1.69 1.02 1.96
H -2.53 1.55 0.80
C 1.46 0.66 0.96
H 1.99 -1.26 1.39
H -2.44 -1.03 0.63
H 0.30 -1.80 -1.76
N 2.23 -0.55 0.71
S -2.52 0.40 -1.28
C -1.85 -0.96 -0.29
H -0.14 -1.61 0.74
C -0.07 0.51 0.78
C 0.57 -0.93 -1.15
C -0.37 -0.80 0.04
H 2.69 -0.51 -1.32
H 0.45 -0.05 -1.78
H -2.02 -1.87 -0.86
N -0.55 1.66 0.01
H 2.35 -2.09 -0.66